Bonds broken and formed, computed (isolated molecules, 298.15 K, bond dissociation enthalpies in kJ/mol, ±2 kJ/mol):

O=C1NC(CCl)C1C1CCC1 + CCl -> CC1CCC1 + O=C1NC(CCl)C1Cl; broken C-C in O=C1NC(CCl)C1C1CCC1 389.9, C-Cl in CCl 349.7; formed C-C in CC1CCC1 378.5, C-Cl in O=C1NC(CCl)C1Cl 344.0; ΔH 739.6 - 722.5 = 17.1 kJ/mol